Proton affinities, calculated (isolated molecules, 298.15 K, ±0.5 kcal/mol):

**CN(CC#N)C(=O)CCl**

ion formed: atom | proton affinity (kcal/mol)
CN(CC#N)C(=[OH+])CCl: O | 203.7

**CN(CC#N)C(=O)CF**

CN(CC#N)C(=[OH+])CF: O | 203.1

**CN(CC#N)C(=O)CN**

CN(CC#N)C(=O)C[NH3+]: N | 218.1
CN(CC#N)C(=[OH+])CN: O | 217.1

**CN(CC#N)C(=O)CO**

CN(CC#N)C(=[OH+])CO: O | 207.2

**CN(CC#N)C(=O)CS**

CN(CC#N)C(=[OH+])CS: O | 208.7

**CN(CC#N)C(=O)CS(C)(=O)=O**

CN(CC#N)C(=[OH+])CS(C)(=O)=O: O | 205.9
CN(CC#[NH+])C(=O)CS(C)(=O)=O: N | 192.5

**CN(CC#N)C(=O)C[N+](=O)[O-]**

CN(CC#N)C(=[OH+])C[N+](=O)[O-]: O | 199.9

**CN(CC#N)C(=O)Cc1ccc(C#N)cc1**

CN(CC#N)C(=[OH+])Cc1ccc(C#N)cc1: O | 206.2
CN(CC#N)C(=O)Cc1ccc(C#[NH+])cc1: N | 196.2

**CN(CC(=O)O)C(=O)CC#N**

CN(CC(=O)O)C(=[OH+])CC#N: O | 205.7
CN(CC(=O)O)C(=O)CC#[NH+]: N | 193.0

**CN(CC(=O)O)C(=O)CC(=O)O**

CN(CC(=O)O)C(=[OH+])CC(=O)O: O | 218.8

**CN(CC(=O)O)C(=O)CC(C)(C)C**

CN(CC(=O)O)C(=[OH+])CC(C)(C)C: O | 218.9

**CN(CC(=O)O)C(=O)CC1CC1**

CN(CC(=O)O)C(=[OH+])CC1CC1: O | 222.1